**Computed heats of reaction (gas phase, 298.15 K, from a machine-learned potential, ±0.03 eV)**

reaction: type; heat of reaction (eV); ΔG (eV)
- CS(=O)(=O)c1cccc(CO)n1 → CS(=O)(=O)c1cccc(C=O)n1 + [H][H]: reverse of the hydrogenation of the C=O bond; 0.777; 0.408
- CS(=O)(=O)c1cc(Cl)cc(Cl)n1 + Cl → CS(=O)(=O)c1cccc(Cl)n1 + ClCl: reverse of the chlorination of the aromatic ring; 1.201; 1.179